## Calculated heats of reaction (gas phase, 298.15 K, machine-learned potential, ±0.6 kcal/mol)

reaction: type; ΔH (kcal/mol); ΔG (kcal/mol); log10 K
CC(CCC#N)C(N)=O + C (methane) ⇌ CC#N (acetonitrile) + CCC(C)C(N)=O: exchange of groups with methane; 3.8; 1.7; -1.3
CC(CCC#N)C(N)=O + ClCl (chlorine) ⇌ N#CCCC(CCl)C(N)=O + Cl (hydrogen chloride): chlorination of a saturated carbon; -26.5; -25.7; 18.8